**Computed bond lengths and angles (gas phase, atoms numbered as in the SMILES, hydrogens last)**

CO[C@@H]1[C@@H](CO)C[C@H]2CCO[C@@H](C)[C@@H]2[C@H]1NO:

{"bond": "C1-O2", "length_angstrom": 1.424}
{"bond": "O2-C3", "length_angstrom": 1.432}
{"bond": "C3-C4", "length_angstrom": 1.520}
{"bond": "C4-C5", "length_angstrom": 1.522}
{"bond": "C5-O6", "length_angstrom": 1.415}
{"bond": "C4-C7", "length_angstrom": 1.522}
{"bond": "C7-C8", "length_angstrom": 1.522}
{"bond": "C8-C9", "length_angstrom": 1.520}
{"bond": "C9-C10", "length_angstrom": 1.512}
{"bond": "C10-O11", "length_angstrom": 1.412}
{"bond": "O11-C12", "length_angstrom": 1.425}
{"bond": "C12-C13", "length_angstrom": 1.515}
{"bond": "C12-C14", "length_angstrom": 1.539}
{"bond": "C14-C15", "length_angstrom": 1.535}
{"bond": "C15-N16", "length_angstrom": 1.460}
{"bond": "N16-O17", "length_angstrom": 1.442}
{"bond": "C15-C3", "length_angstrom": 1.535}
{"bond": "C14-C8", "length_angstrom": 1.539}

{"angle": "C1-O2-C3", "value_degrees": 113.5}
{"angle": "O2-C3-C4", "value_degrees": 110.1}
{"angle": "O2-C3-C15", "value_degrees": 108.9}
{"angle": "C4-C3-C15", "value_degrees": 111.7}
{"angle": "C3-C4-C5", "value_degrees": 112.1}
{"angle": "C3-C4-C7", "value_degrees": 108.4}
{"angle": "C5-C4-C7", "value_degrees": 111.6}
{"angle": "C4-C5-O6", "value_degrees": 113.1}
{"angle": "C4-C7-C8", "value_degrees": 111.9}
{"angle": "C7-C8-C9", "value_degrees": 111.6}
{"angle": "C7-C8-C14", "value_degrees": 111.8}
{"angle": "C9-C8-C14", "value_degrees": 111.1}
{"angle": "C8-C9-C10", "value_degrees": 109.6}
{"angle": "C9-C10-O11", "value_degrees": 110.4}

CC(C)(C)[C@@]12CNCS[C@@H]1C[C@@H]1CNCC[C@H]12:

{"bond": "C1-C2", "length_angstrom": 1.535}
{"bond": "C2-C3", "length_angstrom": 1.533}
{"bond": "C2-C4", "length_angstrom": 1.537}
{"bond": "C2-C5", "length_angstrom": 1.567}
{"bond": "C5-C6", "length_angstrom": 1.542}
{"bond": "C6-N7", "length_angstrom": 1.460}
{"bond": "N7-C8", "length_angstrom": 1.453}
{"bond": "C8-S9", "length_angstrom": 1.817}
{"bond": "S9-C10", "length_angstrom": 1.807}
{"bond": "C10-C11", "length_angstrom": 1.532}
{"bond": "C11-C12", "length_angstrom": 1.520}
{"bond": "C12-C13", "length_angstrom": 1.515}
{"bond": "C13-N14", "length_angstrom": 1.460}
{"bond": "N14-C15", "length_angstrom": 1.459}
{"bond": "C15-C16", "length_angstrom": 1.527}
{"bond": "C16-C17", "length_angstrom": 1.524}
{"bond": "C10-C5", "length_angstrom": 1.574}
{"bond": "C17-C12", "length_angstrom": 1.529}
{"bond": "C17-C5", "length_angstrom": 1.563}

{"angle": "C1-C2-C3", "value_degrees": 108.2}
{"angle": "C1-C2-C4", "value_degrees": 106.6}
{"angle": "C1-C2-C5", "value_degrees": 111.5}
{"angle": "C3-C2-C4", "value_degrees": 106.4}
{"angle": "C3-C2-C5", "value_degrees": 112.4}
{"angle": "C4-C2-C5", "value_degrees": 111.4}
{"angle": "C2-C5-C6", "value_degrees": 110.5}
{"angle": "C2-C5-C10", "value_degrees": 110.6}
{"angle": "C2-C5-C17", "value_degrees": 117.5}
{"angle": "C6-C5-C10", "value_degrees": 109.7}
{"angle": "C6-C5-C17", "value_degrees": 106.8}
{"angle": "C10-C5-C17", "value_degrees": 101.3}
{"angle": "C5-C6-N7", "value_degrees": 109.7}
{"angle": "C6-N7-C8", "value_degrees": 114.3}

CC(C)(C)[C@@]12CNCS[C@@H]1C[C@H]1CNCC[C@@H]12:

{"bond": "C1-C2", "length_angstrom": 1.534}
{"bond": "C2-C3", "length_angstrom": 1.535}
{"bond": "C2-C4", "length_angstrom": 1.535}
{"bond": "C2-C5", "length_angstrom": 1.578}
{"bond": "C5-C6", "length_angstrom": 1.539}
{"bond": "C6-N7", "length_angstrom": 1.461}
{"bond": "N7-C8", "length_angstrom": 1.450}
{"bond": "C8-S9", "length_angstrom": 1.801}
{"bond": "S9-C10", "length_angstrom": 1.817}
{"bond": "C10-C11", "length_angstrom": 1.554}
{"bond": "C11-C12", "length_angstrom": 1.526}
{"bond": "C12-C13", "length_angstrom": 1.516}
{"bond": "C13-N14", "length_angstrom": 1.460}
{"bond": "N14-C15", "length_angstrom": 1.459}
{"bond": "C15-C16", "length_angstrom": 1.528}
{"bond": "C16-C17", "length_angstrom": 1.522}
{"bond": "C10-C5", "length_angstrom": 1.566}
{"bond": "C17-C12", "length_angstrom": 1.527}
{"bond": "C17-C5", "length_angstrom": 1.554}

{"angle": "C1-C2-C3", "value_degrees": 106.6}
{"angle": "C1-C2-C4", "value_degrees": 106.1}
{"angle": "C1-C2-C5", "value_degrees": 113.5}
{"angle": "C3-C2-C4", "value_degrees": 107.5}
{"angle": "C3-C2-C5", "value_degrees": 111.2}
{"angle": "C4-C2-C5", "value_degrees": 111.6}
{"angle": "C2-C5-C6", "value_degrees": 112.4}
{"angle": "C2-C5-C10", "value_degrees": 113.1}
{"angle": "C2-C5-C17", "value_degrees": 113.1}
{"angle": "C6-C5-C10", "value_degrees": 110.6}
{"angle": "C6-C5-C17", "value_degrees": 108.2}
{"angle": "C10-C5-C17", "value_degrees": 98.7}
{"angle": "C5-C6-N7", "value_degrees": 113.5}
{"angle": "C6-N7-C8", "value_degrees": 110.1}

CSNC(=S)NC#N:

{"bond": "C1-S2", "length_angstrom": 1.803}
{"bond": "S2-N3", "length_angstrom": 1.684}
{"bond": "N3-C4", "length_angstrom": 1.370}
{"bond": "C4=S5", "length_angstrom": 1.635}
{"bond": "C4-N6", "length_angstrom": 1.377}
{"bond": "N6-C7", "length_angstrom": 1.342}
{"bond": "C7#N8", "length_angstrom": 1.158}

{"angle": "C1-S2-N3", "value_degrees": 101.7}
{"angle": "S2-N3-C4", "value_degrees": 126.5}
{"angle": "N3-C4-S5", "value_degrees": 122.7}
{"angle": "N3-C4-N6", "value_degrees": 113.1}
{"angle": "S5-C4-N6", "value_degrees": 124.2}
{"angle": "C4-N6-C7", "value_degrees": 122.6}
{"angle": "N6-C7-N8", "value_degrees": 176.3}

FC(F)(F)[C@@]12COCC[C@@H]1[C@@H]1CCC[C@H]1N2:

{"bond": "F1-C2", "length_angstrom": 1.340}
{"bond": "C2-F3", "length_angstrom": 1.338}
{"bond": "C2-F4", "length_angstrom": 1.337}
{"bond": "C2-C5", "length_angstrom": 1.523}
{"bond": "C5-C6", "length_angstrom": 1.535}
{"bond": "C6-O7", "length_angstrom": 1.404}
{"bond": "O7-C8", "length_angstrom": 1.428}
{"bond": "C8-C9", "length_angstrom": 1.520}
{"bond": "C9-C10", "length_angstrom": 1.523}
{"bond": "C10-C11", "length_angstrom": 1.525}
{"bond": "C11-C12", "length_angstrom": 1.519}
{"bond": "C12-C13", "length_angstrom": 1.563}
{"bond": "C13-C14", "length_angstrom": 1.559}
{"bond": "C14-C15", "length_angstrom": 1.516}
{"bond": "C15-N16", "length_angstrom": 1.453}
{"bond": "C10-C5", "length_angstrom": 1.569}
{"bond": "C15-C11", "length_angstrom": 1.511}
{"bond": "N16-C5", "length_angstrom": 1.477}

{"angle": "F1-C2-F3", "value_degrees": 107.2}
{"angle": "F1-C2-F4", "value_degrees": 107.3}
{"angle": "F1-C2-C5", "value_degrees": 111.2}
{"angle": "F3-C2-F4", "value_degrees": 106.9}
{"angle": "F3-C2-C5", "value_degrees": 112.2}
{"angle": "F4-C2-C5", "value_degrees": 111.8}
{"angle": "C2-C5-C6", "value_degrees": 110.6}
{"angle": "C2-C5-C10", "value_degrees": 110.7}
{"angle": "C2-C5-N16", "value_degrees": 107.0}
{"angle": "C6-C5-C10", "value_degrees": 110.0}
{"angle": "C6-C5-N16", "value_degrees": 111.8}
{"angle": "C10-C5-N16", "value_degrees": 106.7}
{"angle": "C5-C6-O7", "value_degrees": 113.2}
{"angle": "C6-O7-C8", "value_degrees": 114.7}

FC(F)(F)[C@@]12COCC[C@H]1[C@@H]1CCC[C@@H]1N2:

{"bond": "F1-C2", "length_angstrom": 1.331}
{"bond": "C2-F3", "length_angstrom": 1.348}
{"bond": "C2-F4", "length_angstrom": 1.343}
{"bond": "C2-C5", "length_angstrom": 1.538}
{"bond": "C5-C6", "length_angstrom": 1.530}
{"bond": "C6-O7", "length_angstrom": 1.415}
{"bond": "O7-C8", "length_angstrom": 1.420}
{"bond": "C8-C9", "length_angstrom": 1.530}
{"bond": "C9-C10", "length_angstrom": 1.514}
{"bond": "C10-C11", "length_angstrom": 1.527}
{"bond": "C11-C12", "length_angstrom": 1.533}
{"bond": "C12-C13", "length_angstrom": 1.530}
{"bond": "C13-C14", "length_angstrom": 1.528}
{"bond": "C14-C15", "length_angstrom": 1.532}
{"bond": "C15-N16", "length_angstrom": 1.486}
{"bond": "C10-C5", "length_angstrom": 1.526}
{"bond": "C15-C11", "length_angstrom": 1.561}
{"bond": "N16-C5", "length_angstrom": 1.453}

{"angle": "F1-C2-F3", "value_degrees": 106.7}
{"angle": "F1-C2-F4", "value_degrees": 106.5}
{"angle": "F1-C2-C5", "value_degrees": 115.2}
{"angle": "F3-C2-F4", "value_degrees": 106.2}
{"angle": "F3-C2-C5", "value_degrees": 109.0}
{"angle": "F4-C2-C5", "value_degrees": 112.6}
{"angle": "C2-C5-C6", "value_degrees": 109.2}
{"angle": "C2-C5-C10", "value_degrees": 116.1}
{"angle": "C2-C5-N16", "value_degrees": 110.0}
{"angle": "C6-C5-C10", "value_degrees": 106.6}
{"angle": "C6-C5-N16", "value_degrees": 114.9}
{"angle": "C10-C5-N16", "value_degrees": 100.0}
{"angle": "C5-C6-O7", "value_degrees": 110.7}
{"angle": "C6-O7-C8", "value_degrees": 114.5}